Conformers of Cl[C@H]1CO[C@@H](c2ccccc2)C1, calculated (isolated molecules, atoms numbered as in the SMILES, hydrogens last, ±0.4 kJ/mol)

conformer: shape | energy above the lowest (kJ/mol)
- 1: O4-C5-C6-C7 -133° | 0.00
- 2: O4-C5-C6-C7 26° | 0.79